## Reaction enthalpies from bond strengths (computed, gas phase, 298.15 K, bond dissociation enthalpies in kJ/mol, from a machine-learned potential, ±1.8 kJ/mol)

C=CCOC(C)=S + hydrogen ([H][H]) → ethylene (C=C) + COC(C)=S: ΔH -26.5 kJ/mol
  broken: C-C in C=CCOC(C)=S 416.2, H-H in hydrogen ([H][H]) 435.4
  formed: C-H in ethylene (C=C) 462.1, C-H in COC(C)=S 416.0